**Isomers, computed (isolated molecules, 298.15 K)**

C4H7NO (±0.16 kcal/mol)

isomer: enthalpy above the lowest of these (kcal/mol)
- C/N=C(\C)C=O: 0.0
- C/N=C(/C)C=O: 5.1

C14H14N4S (±0.3 kcal/mol)

- CSc1cc2c(nn1)[C@@H](/C=C/c1ccncn1)CC2: 0.0
- CSc1cc2c(nn1)[C@@H](/C=C\c1ccncn1)CC2: 1.2

C6H11ClO2 (±0.19 kcal/mol)

- OC[C@@H](CCCl)[C@@H]1CO1: 0.0
- OC[C@@H](CCCl)[C@H]1CO1: 1.2

C14H14N2O (±0.7 kcal/mol)

- NC(=O)c1cccc(N)c1Cc1ccccc1: 0.0
- Cc1ccc(NC(=O)Nc2ccccc2)cc1: 2.5
- CC(=O)Nc1cccc(Cc2ccccc2)n1: 3.1
- CC(=O)Nc1ccncc1Cc1ccccc1: 8.2
- CC(=O)Nc1ccc(Cc2ccccc2)nc1: 10.0
- CC(=O)Nc1cncc(Cc2ccccc2)c1: 11.4
- CC(=O)Cc1ncccc1-c1ccc(N)cc1: 15.9
- COc1ccc(-c2ccnc(C3CC3)n2)cc1: 45.5
- C(=C/c1cncnc1)/OCCc1ccccc1: 45.7
- CN(C)c1cc(Cc2ccccc2)c(C#N)o1: 47.4
- C=C[C@@H](N/C=C\c1ccc(C#N)cc1)C(C)=O: 52.5
- C(=C\c1conn1)/c1ccc2c(c1)CCCC2: 62.7

C12H17NS (±0.2 kcal/mol)

- C(=N\C1CCCCCC1)/c1ccsc1: 0.0
- C(=N/C1CCCCCC1)/c1ccsc1: 5.8

C11H8N2OS (±0.7 kcal/mol)

- O=Cc1nc(S)cc(-c2ccccc2)n1: 0.0
- N#CCC(=O)SCc1ccc(C#N)cc1: 5.5
- CSc1cc(-c2ccc(C#N)cc2)on1: 30.4
- C#Cc1n[nH]c2c(S)cc(C(C)=O)cc12: 37.9

C11H16N6O4 (±0.3 kcal/mol)

- CC(=O)N[C@@H]1COCN(C/N=C\c2noc(C(N)=O)n2)C1: 0.0
- CC(=O)N[C@@H]1COCN(C/N=C/c2noc(C(N)=O)n2)C1: 2.8

C7H16N3OP (±0.2 kcal/mol)

- CP(C)[C@@H]1CCNCN1/C=N/O: 0.0
- CP(C)[C@@H]1CCNCN1/C=N\O: 2.8